Conformers, calculated (gas phase, atoms numbered as in the SMILES, hydrogens last, ±0.1 kcal/mol):

O=C1N[C@@H](F)[C@@H]1C(F)F:

{"conformer": "1", "shape": "C4-C6-C7-F8 75°", "delta_e_kcal_per_mol": 0.00}
{"conformer": "2", "shape": "C4-C6-C7-F8 -176°", "delta_e_kcal_per_mol": 1.83}

O=C1N[C@@H](F)[C@H]1C(F)F:

{"conformer": "1", "shape": "C4-C6-C7-F8 -74°", "delta_e_kcal_per_mol": 0.00}
{"conformer": "2", "shape": "C4-C6-C7-F8 66°", "delta_e_kcal_per_mol": 1.22}

CP(C)[C@@H]1CC[C@@H]2CCOCC[C@@H]2[C@H](N)C1:

{"conformer": "1", "shape": "C1-P2-C4-C5 -169°; C13-C14-N15-H39 180°", "delta_e_kcal_per_mol": 0.00}
{"conformer": "2", "shape": "C1-P2-C4-C5 -58°; C13-C14-N15-H39 180°", "delta_e_kcal_per_mol": 0.54}
{"conformer": "3", "shape": "C1-P2-C4-C5 -171°; C13-C14-N15-H39 46°", "delta_e_kcal_per_mol": 0.82}
{"conformer": "4", "shape": "C1-P2-C4-C5 -59°; C13-C14-N15-H39 56°", "delta_e_kcal_per_mol": 1.59}
{"conformer": "5", "shape": "C1-P2-C4-C5 80°; C13-C14-N15-H39 47°", "delta_e_kcal_per_mol": 1.60}

CP(C)[C@@H]1CC[C@H]2CCOCC[C@@H]2[C@@H](N)C1:

{"conformer": "1", "shape": "C1-P2-C4-C5 -165°; C13-C14-N15-H39 -177°", "delta_e_kcal_per_mol": 0.00}
{"conformer": "2", "shape": "C1-P2-C4-C5 -172°; C13-C14-N15-H39 -51°", "delta_e_kcal_per_mol": 0.68}
{"conformer": "3", "shape": "C1-P2-C4-C5 86°; C13-C14-N15-H39 -176°", "delta_e_kcal_per_mol": 0.78}
{"conformer": "4", "shape": "C1-P2-C4-C5 -165°; C13-C14-N15-H39 -59°", "delta_e_kcal_per_mol": 0.81}
{"conformer": "5", "shape": "C1-P2-C4-C5 -174°; C13-C14-N15-H39 61°", "delta_e_kcal_per_mol": 1.57}

NS(=O)(=O)c1nccc(N/C=N/O)c1C(=O)O:

{"conformer": "1", "shape": "H18-N1-S2-O3 175°; N1-S2-C5-N6 -3°; C8-C9-N10-C11 -4°; C9-N10-C11-N12 -5°; C11-N12-O13-H24 178°; hydrogen bond N10-H···O16 1.79 Å; hydrogen bond O17-H···O4 1.77 Å", "delta_e_kcal_per_mol": 0.00}
{"conformer": "2", "shape": "H18-N1-S2-O3 -129°; N1-S2-C5-N6 133°; C8-C9-N10-C11 6°; C9-N10-C11-N12 4°; C11-N12-O13-H24 -179°; hydrogen bond N10-H···O16 1.83 Å; hydrogen bond O17-H···O4 1.77 Å", "delta_e_kcal_per_mol": 3.35}
{"conformer": "3", "shape": "H18-N1-S2-O3 -114°; N1-S2-C5-N6 37°; C8-C9-N10-C11 3°; C9-N10-C11-N12 4°; C11-N12-O13-H24 -180°; hydrogen bond N10-H···O16 1.91 Å", "delta_e_kcal_per_mol": 3.36}
{"conformer": "4", "shape": "H18-N1-S2-O3 -176°; N1-S2-C5-N6 -100°; C8-C9-N10-C11 6°; C9-N10-C11-N12 5°; C11-N12-O13-H24 -180°; hydrogen bond N1-H···O16 2.14 Å", "delta_e_kcal_per_mol": 3.76}
{"conformer": "5", "shape": "H18-N1-S2-O3 -17°; N1-S2-C5-N6 94°; C8-C9-N10-C11 -5°; C9-N10-C11-N12 -5°; C11-N12-O13-H24 -180°; hydrogen bond N10-H···O16 1.92 Å", "delta_e_kcal_per_mol": 4.15}

O/C=C/C=N/c1ccccc1:

{"conformer": "1", "shape": "H12-O1-C2-C3 0°; C2-C3-C4-N5 -179°; C4-N5-C6-C7 -138°", "delta_e_kcal_per_mol": 0.00}
{"conformer": "2", "shape": "H12-O1-C2-C3 0°; C2-C3-C4-N5 5°; C4-N5-C6-C7 44°", "delta_e_kcal_per_mol": 2.43}
{"conformer": "3", "shape": "H12-O1-C2-C3 180°; C2-C3-C4-N5 -180°; C4-N5-C6-C7 90°", "delta_e_kcal_per_mol": 2.67}